Isomers, calculated (isolated molecules, 298.15 K)

C8H9NO3 (±0.2 kcal/mol)

| isomer | ΔH relative to the lowest isomer listed (kcal/mol) |
| --- | --- |
| N#C[C@H]1CC[C@H](CC(=O)O)C1=O | 0.0 |
| N#C[C@H]1CC[C@@H](CC(=O)O)C1=O | 1.6 |

C3H3FN2O3 (±0.4 kcal/mol)

| isomer | ΔH relative to the lowest isomer listed (kcal/mol) |
| --- | --- |
| O=C1N[C@H](F)[C@H]1[N+](=O)[O-] | 0.0 |
| O=C1N[C@H]([N+](=O)[O-])[C@H]1F | 5.2 |
| O=C(C[N+](=O)[O-])/N=C/F | 1.6 |

C6H12ClNO (±0.19 kcal/mol)

| isomer | ΔH relative to the lowest isomer listed (kcal/mol) |
| --- | --- |
| NC[C@H]1CCC[C@H](Cl)O1 | 0.0 |
| NC[C@H]1CCC[C@@H](Cl)O1 | 2.6 |

C9H7BrN2O (±0.2 kcal/mol)

| isomer | ΔH relative to the lowest isomer listed (kcal/mol) |
| --- | --- |
| N#Cc1ccc(C/C(Br)=N/O)cc1 | 0.0 |
| N#Cc1ccc(C/C(Br)=N\O)cc1 | 2.7 |